Distorted molecules: computed positions (Å) and forces (eV/Å, ±0.009); atoms in the order of the SMILES, hydrogens last

# CC(C)(C)CC#Cc1ccccc1

Energy above the relaxed shape: 0.37 eV

29
positions, forces
C 3.04 2.48 -1.05 0.00 0.01 0.04
C 1.73 1.82 -0.66 -0.12 0.04 -0.12
C 0.68 2.07 -1.74 0.03 -0.02 -0.01
C 1.24 2.40 0.67 -4.10 0.95 -4.30
C 1.98 0.31 -0.52 0.02 0.02 0.00
C 0.80 -0.46 -0.14 -0.09 -0.05 0.03
C -0.18 -1.08 0.18 0.08 0.04 -0.03
C -1.34 -1.84 0.56 -0.03 -0.02 0.01
C -1.26 -3.22 0.73 -0.01 0.02 0.01
C -2.38 -3.95 1.10 0.02 0.03 0.00
C -3.60 -3.31 1.31 0.00 0.00 0.00
C -3.69 -1.93 1.14 -0.02 -0.01 0.00
C -2.57 -1.20 0.77 0.03 -0.03 -0.01
H 3.41 2.09 -2.00 0.01 -0.01 -0.01
H 3.81 2.31 -0.29 0.01 0.01 -0.01
H 2.91 3.56 -1.17 0.00 -0.01 0.00
H 0.52 3.14 -1.87 0.00 -0.01 0.00
H 1.01 1.67 -2.70 -0.01 0.00 -0.01
H -0.27 1.61 -1.48 0.01 0.00 0.00
H 1.89 2.24 1.36 4.29 -1.01 4.57
H 1.08 3.47 0.59 -0.08 0.01 -0.08
H 0.30 1.93 0.98 -0.04 0.04 -0.09
H 2.77 0.15 0.23 0.01 -0.01 0.01
H 2.37 -0.07 -1.46 0.00 0.00 0.00
H -0.31 -3.72 0.57 -0.01 0.00 0.00
H -2.30 -5.02 1.23 0.00 -0.02 0.00
H -4.47 -3.88 1.60 0.00 0.00 0.00
H -4.63 -1.43 1.30 0.00 0.00 0.00
H -2.63 -0.13 0.64 0.00 0.02 0.00

# C#CCCC(=O)O/N=C\N

Energy above the relaxed shape: 0.88 eV

18
positions, forces
C -3.96 0.17 1.72 7.79 3.48 -1.26
C -2.77 0.71 1.53 -12.67 -5.54 2.11
C -1.55 1.23 1.32 4.22 1.81 -0.73
C -0.70 0.30 0.46 0.32 -0.03 -0.10
C 0.67 0.89 0.24 0.04 0.02 -0.03
O 1.04 1.95 0.68 0.00 -0.01 0.00
O 1.56 0.18 -0.51 0.01 -0.01 0.00
N 1.03 -1.05 -1.01 -0.02 0.01 0.02
C 1.97 -1.61 -1.69 0.02 0.00 -0.01
N 3.23 -1.16 -1.87 -0.02 0.01 0.02
H -4.92 -0.25 1.88 -0.07 -0.02 0.02
H -1.05 1.40 2.28 0.24 0.10 0.02
H -1.64 2.20 0.84 0.21 0.15 -0.06
H -1.16 0.12 -0.51 -0.03 0.01 0.00
H -0.59 -0.68 0.92 -0.03 0.02 0.01
H 1.71 -2.56 -2.14 0.00 -0.01 0.00
H 3.44 -0.22 -1.58 0.00 0.00 0.00
H 3.80 -1.57 -2.58 0.01 -0.01 -0.02